A relaxed molecule: calculated positions (bohr); atoms in the order of the SMILES, hydrogens last

**O=C[C@H]1CCC=C[C@H]1c1ccncc1**

O1: at (4.583, -1.833, -3.973)
C2: at (3.671, -0.555, -2.316)
C3: at (2.484, -1.628, 0.041)
C4: at (3.042, 0.021, 2.336)
C5: at (2.112, -1.268, 4.737)
C6: at (-0.487, -2.352, 4.410)
C7: at (-1.612, -2.640, 2.169)
C8: at (-0.403, -1.972, -0.313)
C9: at (-1.639, 0.300, -1.545)
C10: at (-1.815, 0.460, -4.168)
C11: at (-2.880, 2.594, -5.264)
N12: at (-3.773, 4.551, -3.944)
C13: at (-3.617, 4.382, -1.434)
C14: at (-2.589, 2.325, -0.160)
H15: at (3.670, 1.528, -2.469)
H16: at (3.289, -3.509, 0.315)
H17: at (2.101, 1.846, 2.106)
H18: at (5.065, 0.400, 2.468)
H19: at (2.108, 0.067, 6.309)
H20: at (3.415, -2.778, 5.276)
H21: at (-1.485, -2.935, 6.099)
H22: at (-3.515, -3.392, 2.082)
H23: at (-0.659, -3.560, -1.610)
H24: at (-1.121, -1.058, -5.351)
H25: at (-3.026, 2.738, -7.299)
H26: at (-4.359, 5.972, -0.382)
H27: at (-2.558, 2.299, 1.882)